**Reaction energies (calculated, gas phase, 298.15 K, ±0.03 eV)**

reaction,ΔH (eV)
Nc1cc(S)cnc1Cl + Cl → Nc1cncc(S)c1 + ClCl,1.390
Nc1cncc(S)c1Cl + Cl → Nc1cncc(S)c1 + ClCl,1.309
Nc1cc(S)cnc1[N+](=O)[O-] + O → Nc1cncc(S)c1 + O[N+](=O)[O-],1.349
Nc1cnc([N+](=O)[O-])c(S)c1 + O → Nc1cncc(S)c1 + O[N+](=O)[O-],1.217